Calculated bonds broken and formed (isolated molecules, 298.15 K, bond dissociation enthalpies in kJ/mol, machine-learned potential, ±2 kJ/mol)

C=Cc1nc(C)cs1 + chlorine (ClCl) -> C=Cc1nc(CCl)cs1 + hydrogen chloride (Cl); broken C-H in C=Cc1nc(C)cs1 378.4, Cl-Cl in chlorine (ClCl) 242.0; formed C-Cl in C=Cc1nc(CCl)cs1 297.4, H-Cl in hydrogen chloride (Cl) 431.1; ΔH 620.4 - 728.5 = -108.1 kJ/mol

C#CC(C)CCCC + water (O) -> C#CC(C)CCO + ethane (CC); broken C-C in C#CC(C)CCCC 370.7, O-H in water (O) 496.4; formed C-O in C#CC(C)CCO 395.9, C-H in ethane (CC) 422.8; ΔH 867.1 - 818.7 = 48.4 kJ/mol